## Proton affinities (calculated, isolated molecules, 298.15 K, machine-learned potential, ±2 kJ/mol)

### CN(C)CN=CCC(=O)O

ion formed	atom	proton affinity (kJ/mol)
C[NH+](C)CN=CCC(=O)O	N	965
CN(C)C[NH+]=CCC(=O)O	N	959

### NCCC(CC=O)B(O)O

ion formed	atom	proton affinity (kJ/mol)
[NH3+]CCC(CC=O)B(O)O	N	971
NCCC(CC=[OH+])B(O)O	O	864

### CP(C)C1SCC1N

ion formed	atom	proton affinity (kJ/mol)
C[PH+](C)C1SCC1N	P	969
CP(C)C1SCC1[NH3+]	N	919
CP(C)C1[SH+]CC1N	S	860

### O=C(O)CC(O)c1ccco1

ion formed	atom	proton affinity (kJ/mol)
OC(=[OH+])CC(O)c1ccco1	O	862

### C=CC(OCC=CC(C)(C)C)[Si](C)(C)C

ion formed	atom	proton affinity (kJ/mol)
C=CC([OH+]CC=CC(C)(C)C)[Si](C)(C)C	O	876

### Cc1cnc(CN)cn1

ion formed	atom	proton affinity (kJ/mol)
Cc1c[nH+]c(CN)cn1	N	946
Cc1cnc(C[NH3+])cn1	N	934
Cc1cnc(CN)c[nH+]1	N	926